Calculated electron affinities of radicals (isolated molecules, 298.15 K, ±2 kJ/mol)

radical: anion | electron affinity (kJ/mol)
COC1=C[N]C(CN)=N1: COc1c[n-]c(CN)n1 | 212.7
COc1c[nH]c(C[NH])n1: COc1c[nH]c(C[NH-])n1 | 140.5
COC1=C[N]C(CO)=N1: COc1c[n-]c(CO)n1 | 224.5
COc1c[nH]c(C[O])n1: COc1c[nH]c(C[O-])n1 | 246.6
COC1=C[N]C(Cc2ccccc2)=N1: COc1c[n-]c(Cc2ccccc2)n1 | 213.1